Calculated positions (Å) and forces (eV/Å, ±0.009), a distorted molecule. Atoms in the order of the SMILES, hydrogens last

C#CCC(=S)c1ccccc1

Energy above the relaxed shape: 4.842 eV

C1: at (-0.233, 1.418, -3.124); force (0.674, -15.271, 6.509)
C2: at (-0.136, 0.097, -2.591); force (-1.639, 13.080, -5.369)
C3: at (-0.159, -1.229, -2.127); force (5.664, 2.777, 2.005)
C4: at (0.875, -1.208, -0.877); force (-4.939, 0.744, -0.391)
S5: at (2.105, -2.139, -0.847); force (3.143, -2.177, -0.594)
C6: at (0.382, -0.482, 0.354); force (-1.308, 0.658, -3.547)
C7: at (1.322, -0.347, 1.278); force (-2.181, 2.762, 5.499)
C8: at (0.854, 0.465, 2.471); force (-1.169, -0.622, -0.048)
C9: at (-0.470, 1.081, 2.575); force (4.989, -4.586, -4.849)
C10: at (-1.292, 0.803, 1.439); force (-3.963, 5.873, 8.436)
C11: at (-0.924, 0.185, 0.425); force (1.463, -5.041, -8.967)
H12: at (-0.239, 2.291, -3.554); force (0.115, 4.270, -2.025)
H13: at (0.253, -1.765, -2.883); force (1.225, -2.235, -1.922)
H14: at (-0.993, -1.601, -1.800); force (-4.999, -1.828, 1.670)
H15: at (2.177, -0.968, 1.300); force (0.947, 0.030, 0.040)
H16: at (1.393, 0.390, 3.424); force (0.330, 0.396, -0.646)
H17: at (-0.705, 1.573, 3.409); force (-1.238, 1.791, 2.914)
H18: at (-2.310, 1.241, 1.636); force (0.814, -0.605, -1.113)
H19: at (-1.685, 0.109, -0.515); force (2.076, -0.017, 2.397)